Enthalpies of isomers, computed (isolated molecules, 298.15 K, from a machine-learned potential, ±0.009 eV)

C5H8O2S

isomer	enthalpy above the lowest of these (eV)
C[S@@](=O)/C=C/CC=O	0.000
C[S@@](=O)/C=C\CC=O	0.016

C12H16N2O

isomer	enthalpy above the lowest of these (eV)
C=C[C@@H](COC)N/C=C/c1ccncc1	0.000
C=C[C@@H](COC)N/C=C\c1ccncc1	0.015